**Electron affinities of radicals, calculated (isolated molecules, 298.15 K, ±0.03 eV)**

radical: anion; electron affinity (eV)
CC[C]1CC(C)OC1=O: CC[C-]1CC(C)OC1=O; 1.595
C[CH]C(=O)C=CC: CC=CC(=O)[CH-]C; 1.734
CN(C)c1cccc([N]C[N+](=O)[O-])c1: CN(C)c1cccc([N-]C[N+](=O)[O-])c1; 2.420
C=Cc1ccc2c(c1)[N]C=C2C(=O)O: C=Cc1ccc2c(C(=O)O)c[n-]c2c1; 3.167
C=Cc1ccc2c(C([O])=O)c[nH]c2c1: C=Cc1ccc2c(C(=O)[O-])c[nH]c2c1; 3.530